# Calculated proton affinities (gas phase, 298.15 K, from a machine-learned potential, ±0.4 kcal/mol)

## NCC(O)CN

| ion formed | atom | proton affinity (kcal/mol) |
| --- | --- | --- |
| NCC(O)C[NH3+] | N | 232.5 |

## C=CCC(O)S

| ion formed | atom | proton affinity (kcal/mol) |
| --- | --- | --- |
| C=CCC(O)[SH2+] | S | 191.2 |
| C=CCC([OH2+])S | O | 189.8 |